## Geometry and vibrations (calculated, gas phase, Å, at the energy minimum)

### CP(C)/C=C(\CO)C1CC1, C8H15OP

25
CP(C)/C=C(\CO)C1CC1 C8H15OP
P -0.9161 -1.4444 -1.2535
H 1.5387 2.4230 -0.1711
H -0.1184 -1.9691 -3.4854
H 1.2255 -1.4135 -2.4667
H 0.7596 -3.1295 -0.6175
H 0.0616 -0.2489 -3.1321
O -2.5559 1.1379 1.6091
C 0.0215 -0.4301 -0.0741
H -0.7683 -3.3441 0.2604
C 0.3965 1.4848 1.4813
H -0.1550 1.8538 2.3352
C 1.8631 1.2652 1.6864
H -2.3552 0.6530 -0.4046
H 1.0407 -0.7563 0.1265
C -1.8306 1.1926 0.3832
H -0.6469 -3.8491 -1.4255
H -1.7923 2.2488 0.1173
H 2.2528 1.4339 2.6783
H 2.3463 0.4685 1.1423
C -0.3280 -3.0972 -0.7042
C 1.3993 2.4574 0.8993
H -2.6658 0.2113 1.8333
C 0.1770 -1.2504 -2.7212
H 1.4791 3.4357 1.3475
C -0.4294 0.6668 0.5558

Frequencies (harmonic, cm-1): 20, 35, 61, 85, 133, 184, 202, 210, 236, 247, 283, 294, 320, 352, 458, 477, 661, 690, 723, 740, 780, 813, 827, 840, 854, 896, 921, 929, 944, 968, 994, 1048, 1062, 1080, 1094, 1146, 1164, 1206, 1222, 1234, 1302, 1314, 1329, 1380, 1410, 1431, 1466, 1467, 1473, 1477, 1481, 1509, 1516, 1668, 3023, 3025, 3054, 3100, 3106, 3111, 3112, 3129, 3130, 3144, 3153, 3173, 3232, 3245, 3834
Zero-point energy: 134.7 kcal/mol
Entropy at 298.15 K (vibrations below 60 cm^-1 counted as 60): 470.5 J/(mol K)
Rotational constants (GHz): 1.465, 0.674, 0.553

### CP(C)/C=C(/OC(F)(F)F)C1CC1, C8H12F3OP

25
CP(C)/C=C(/OC(F)(F)F)C1CC1 C8H12F3OP
C 2.1213 1.5604 1.0660
C -1.5830 2.6751 -0.2905
H -0.5992 -4.0730 -0.0116
C -1.9504 2.1814 1.0733
H 1.5119 -0.7524 0.1361
H 1.5528 -2.4568 -1.8194
O 0.8083 1.7331 0.8286
C 0.4769 -0.4948 -0.0520
P -0.5749 -1.7758 -0.7848
C -0.1983 -3.1410 0.3869
F 2.3666 0.5845 1.9393
F 2.8168 1.2954 -0.0386
H 0.8748 -3.2566 0.5457
H -1.3287 2.4946 1.8969
H -2.0054 0.5016 -0.3693
C 0.0270 0.7259 0.2588
H 0.1471 -3.2035 -2.6046
H -2.9941 2.0370 1.3048
H -0.6800 -2.9435 1.3431
C -1.3432 1.2294 0.0713
H -0.7181 3.3143 -0.3685
H -2.3735 2.8708 -0.9980
H 0.5382 -1.5132 -2.9293
C 0.5311 -2.2848 -2.1613
F 2.5762 2.6917 1.5773

Frequencies (harmonic, cm-1): 26, 30, 63, 87, 97, 126, 140, 204, 210, 222, 236, 268, 291, 322, 330, 445, 468, 504, 609, 619, 639, 688, 705, 724, 730, 797, 813, 837, 843, 884, 893, 893, 924, 938, 970, 982, 1059, 1087, 1093, 1142, 1189, 1210, 1218, 1230, 1265, 1289, 1316, 1329, 1339, 1422, 1466, 1467, 1471, 1476, 1482, 1510, 1681, 3025, 3027, 3113, 3113, 3130, 3130, 3156, 3159, 3170, 3210, 3245, 3258
Zero-point energy: 120.1 kcal/mol
Entropy at 298.15 K (vibrations below 60 cm^-1 counted as 60): 505.7 J/(mol K)
Rotational constants (GHz): 0.833, 0.479, 0.359

### CP(C)/C=C(\OC(F)(F)F)C1CC1, C8H12F3OP

25
CP(C)/C=C(\OC(F)(F)F)C1CC1 C8H12F3OP
C -1.4434 3.1171 0.1301
H 0.8922 1.3475 2.5038
C 0.6241 -1.2226 -2.5574
C -0.2503 0.6592 -0.2597
F 0.8268 -3.1546 1.1592
H -0.5698 3.5191 -0.3846
H -0.9470 -2.4341 -1.5790
C 0.3433 -0.5220 -0.0875
H 1.9617 -1.7115 -0.8700
C 0.4231 2.1885 1.9984
H -0.0878 -0.4588 -2.8281
C 0.1039 -2.4203 -1.8229
H 0.5490 -3.3836 -2.0168
H 0.0975 2.9057 2.7518
O 0.4835 -0.9471 1.2496
H -0.2761 1.0579 -1.2663
H 1.1482 2.6644 1.3383
F -0.0056 -2.2314 2.9081
C 0.9542 -1.3962 -1.1046
H -2.2240 2.9056 -0.5995
H 1.4303 -1.3628 -3.2601
C 0.0326 -2.1700 1.5879
F -1.1877 -2.4132 1.1138
H -1.8251 3.8712 0.8175
P -1.0535 1.5921 1.0782

Frequencies (harmonic, cm-1): 31, 42, 67, 76, 94, 125, 149, 189, 193, 216, 222, 250, 270, 356, 378, 412, 485, 501, 568, 606, 634, 686, 727, 729, 776, 784, 815, 828, 832, 850, 889, 908, 932, 951, 971, 986, 1059, 1088, 1093, 1133, 1169, 1199, 1211, 1228, 1238, 1276, 1298, 1314, 1330, 1419, 1467, 1470, 1473, 1478, 1484, 1516, 1693, 3028, 3033, 3116, 3119, 3127, 3142, 3154, 3158, 3171, 3175, 3242, 3255
Zero-point energy: 119.9 kcal/mol
Entropy at 298.15 K (vibrations below 60 cm^-1 counted as 60): 507.3 J/(mol K)
Rotational constants (GHz): 0.901, 0.518, 0.378

### CP(C)/C=C(\c1ccncc1)C1CC1, C12H16NP

30
CP(C)/C=C(\c1ccncc1)C1CC1 C12H16NP
C 1.2754 -0.4923 0.3119
H -3.9805 -0.6801 -0.6521
C 1.1309 1.1264 -1.5374
C 0.5422 0.3790 -0.4007
C 0.6784 2.5246 -1.8876
H 2.1832 0.9262 -1.6862
N -3.6216 0.9934 0.4841
C -1.3210 1.6602 0.7003
H 0.4501 -3.8929 1.6585
H -0.6950 1.0563 -2.8059
C -3.2076 -0.0201 -0.2790
H -0.1226 2.9538 -1.3055
C 0.6183 -3.1295 0.8988
C 2.2152 -1.6527 2.6384
C -1.8750 -0.2555 -0.5966
H -0.6044 2.3472 1.1285
H 3.0344 -1.9825 1.9971
H 2.4820 -0.7009 3.0950
H -3.0250 2.6228 1.5840
H -0.2051 -3.1720 0.1873
H 2.0759 -2.3827 3.4352
H 1.4426 3.2183 -2.2016
H 1.5523 -3.3442 0.3775
H -1.6012 -1.0987 -1.2163
P 0.6418 -1.4724 1.7042
H 0.8571 1.2982 -3.7337
C 0.3332 1.3863 -2.7944
H 2.3197 -0.6245 0.0315
C -0.8965 0.5986 -0.0949
C -2.6775 1.8096 0.9596

Frequencies (harmonic, cm-1): 16, 34, 56, 61, 100, 121, 156, 198, 209, 222, 238, 276, 284, 312, 364, 384, 431, 478, 616, 648, 684, 688, 722, 727, 770, 777, 793, 816, 834, 840, 840, 890, 890, 901, 925, 945, 966, 979, 1002, 1006, 1017, 1056, 1084, 1091, 1100, 1134, 1158, 1198, 1207, 1230, 1240, 1250, 1312, 1327, 1351, 1374, 1390, 1438, 1466, 1467, 1471, 1476, 1481, 1509, 1528, 1594, 1634, 1660, 3022, 3025, 3093, 3111, 3112, 3125, 3128, 3147, 3152, 3168, 3169, 3172, 3191, 3196, 3235, 3248
Zero-point energy: 156.9 kcal/mol
Entropy at 298.15 K (vibrations below 60 cm^-1 counted as 60): 512.4 J/(mol K)
Rotational constants (GHz): 0.746, 0.475, 0.356

### CS(=O)(=O)/C(=C/C#N)C1CC1, C7H9NO2S

20
CS(=O)(=O)/C(=C/C#N)C1CC1 C7H9NO2S
H 0.1608 -1.9175 -1.7767
H 1.9424 -0.2530 0.1521
C 0.9918 -0.4403 -0.3277
H -1.5579 2.1529 0.0994
O 1.1159 1.2300 2.1673
N -1.2138 -3.6664 -0.2640
C 1.0113 -1.2910 -1.5652
H 1.9651 -1.7162 -1.8355
H -1.8433 -1.1348 1.5989
O -1.3146 0.8767 2.5701
C -0.1396 -0.4182 0.6176
H 0.1979 2.4254 -0.1833
C -1.0812 -1.3405 0.8587
H -0.1537 0.5376 -1.9696
C -0.5910 2.3412 0.5573
C 0.8323 0.1884 -1.7003
H 1.6524 0.7852 -2.0683
C -1.1329 -2.6188 0.2238
S -0.2112 1.0244 1.6686
H -0.6308 3.2348 1.1769

Frequencies (harmonic, cm-1): 44, 58, 118, 134, 171, 200, 223, 244, 273, 310, 331, 404, 439, 468, 514, 554, 614, 745, 774, 807, 838, 884, 891, 932, 971, 977, 986, 1060, 1067, 1105, 1133, 1142, 1184, 1208, 1227, 1325, 1351, 1382, 1430, 1458, 1463, 1478, 1518, 1674, 2276, 3063, 3146, 3166, 3168, 3178, 3184, 3190, 3239, 3264
Zero-point energy: 95.8 kcal/mol
Entropy at 298.15 K (vibrations below 60 cm^-1 counted as 60): 441.7 J/(mol K)
Rotational constants (GHz): 1.477, 0.762, 0.582

### CS(=O)(=O)/C(=C\CC(=O)O)C1CC1, C8H12O4S

25
CS(=O)(=O)/C(=C\CC(=O)O)C1CC1 C8H12O4S
C 0.5853 -0.8447 1.6864
O 0.7095 -0.8179 -2.2377
C -1.6387 0.8383 -1.9662
H 2.8236 0.9056 -1.5344
C -1.9116 -0.5010 -1.3287
H -1.9348 -0.7430 0.8551
S 1.3093 -0.7222 -0.9364
C 0.9019 0.4148 2.4623
H 2.4431 0.9901 0.2089
H -0.1075 -1.0749 3.7700
H -1.9918 1.7801 -3.5349
C -0.2336 -0.4703 2.8857
C 2.0308 0.8796 -0.7894
O -2.2066 0.9078 -3.1813
H -1.5922 -1.2589 -2.0394
H 1.2667 1.6226 -1.0007
H -1.2328 -0.0929 2.7338
O -1.0258 1.7529 -1.4794
H 0.6367 1.3533 1.9975
H 1.8012 0.4264 3.0584
H 1.2883 -1.6551 1.8158
O 2.2892 -1.6919 -0.5389
C -1.2595 -0.6732 0.0108
H -2.9930 -0.5901 -1.2273
C 0.0423 -0.7355 0.3097

Frequencies (harmonic, cm-1): 35, 65, 76, 85, 110, 159, 184, 218, 230, 252, 286, 332, 338, 356, 432, 452, 490, 522, 564, 608, 635, 654, 681, 782, 796, 832, 851, 876, 919, 922, 966, 980, 988, 1047, 1056, 1083, 1100, 1143, 1164, 1169, 1179, 1207, 1231, 1258, 1319, 1347, 1354, 1363, 1409, 1419, 1455, 1462, 1472, 1473, 1514, 1700, 1810, 3060, 3077, 3134, 3144, 3157, 3165, 3166, 3184, 3184, 3236, 3250, 3773
Zero-point energy: 124.3 kcal/mol
Entropy at 298.15 K (vibrations below 60 cm^-1 counted as 60): 484.7 J/(mol K)
Rotational constants (GHz): 1.013, 0.579, 0.462